**Geometry, computed (gas phase, Å, at the energy minimum)**

**CN(C)C[C@@H](O)CC(F)(F)F, C6H12F3NO**

23
CN(C)C[C@@H](O)CC(F)(F)F
C -1.78 -1.26 0.81
N -0.47 -0.84 1.27
C 0.21 -1.94 1.92
C 0.34 -0.31 0.18
C -0.16 1.08 -0.21
O -0.33 1.85 0.96
C 0.81 1.86 -1.08
C 1.03 1.29 -2.46
F 1.72 2.14 -3.22
F -0.12 1.03 -3.09
F 1.73 0.14 -2.43
H -2.32 -0.42 0.38
H -1.71 -2.06 0.06
H -2.36 -1.63 1.66
H 0.37 -2.79 1.24
H -0.38 -2.29 2.77
H 1.18 -1.62 2.29
H 0.33 -0.98 -0.69
H 1.37 -0.22 0.53
H -1.11 0.99 -0.74
H -0.55 1.21 1.65
H 0.42 2.86 -1.21
H 1.78 1.94 -0.59

Rotational constants (GHz): 1.973, 0.549, 0.515

**N#Cc1cccc(/C=C\Cc2ccccc2)c1, C16H13N**

30
N#Cc1cccc(/C=C\Cc2ccccc2)c1
N -1.47 5.63 -3.23
C -1.27 4.57 -2.80
C -1.03 3.26 -2.26
C -1.65 2.15 -2.83
C -1.39 0.89 -2.32
C -0.52 0.73 -1.24
C 0.09 1.84 -0.64
C 1.02 1.74 0.50
C 0.94 0.89 1.53
C -0.13 -0.12 1.80
C 0.29 -1.55 1.55
C -0.36 -2.59 2.22
C -0.02 -3.92 1.97
C 0.97 -4.23 1.05
C 1.63 -3.20 0.38
C 1.29 -1.87 0.63
C -0.16 3.11 -1.18
H -2.32 2.28 -3.67
H -1.85 0.02 -2.76
H -0.30 -0.26 -0.87
H 1.83 2.46 0.49
H 1.73 0.95 2.28
H -1.02 0.11 1.21
H -0.42 -0.04 2.85
H -1.13 -2.35 2.94
H -0.53 -4.71 2.50
H 1.24 -5.26 0.86
H 2.41 -3.43 -0.33
H 1.82 -1.08 0.11
H 0.32 3.98 -0.76

Rotational constants (GHz): 1.381, 0.197, 0.186

**CC(=O)c1cc(F)ncn1, C6H5FN2O**

15
CC(=O)c1cc(F)ncn1
C 0.72 -0.53 -2.34
C -0.45 -0.48 -1.42
O -1.58 -0.78 -1.75
C -0.20 -0.03 0.00
C -1.26 0.03 0.89
C -0.93 0.45 2.17
F -1.88 0.54 3.09
N 0.28 0.77 2.55
C 1.22 0.67 1.61
N 1.05 0.29 0.35
H 1.48 -1.21 -1.94
H 0.39 -0.87 -3.32
H 1.19 0.45 -2.41
H -2.27 -0.23 0.60
H 2.23 0.94 1.90

Rotational constants (GHz): 2.868, 0.945, 0.714

**CC(=O)[C@@H]1[C@@H](C(C)=O)CC[C@@H]1C#CCNCOc1nnc(F)s1, C15H18FN3O3S**

41
CC(=O)[C@@H]1[C@@H](C(C)=O)CC[C@@H]1C#CCNCOc1nnc(F)s1
C 3.38 -0.35 0.46
C 2.05 -0.41 -0.23
O 1.75 0.37 -1.12
C 1.10 -1.49 0.23
C -0.26 -1.48 -0.47
C -0.29 -2.41 -1.67
C -1.40 -2.17 -2.65
O 0.51 -3.31 -1.81
C -1.30 -1.92 0.60
C -0.46 -2.35 1.81
C 0.77 -1.44 1.75
C 0.46 -0.08 2.16
C 0.19 1.07 2.43
C -0.13 2.48 2.66
N -1.45 2.81 2.11
C -1.66 2.46 0.76
O -0.67 3.14 -0.09
C -0.53 2.63 -1.30
N -1.24 1.67 -1.80
N -0.83 1.33 -3.08
C 0.15 2.05 -3.45
F 0.72 1.92 -4.63
S 0.72 3.25 -2.34
H 3.86 -1.32 0.44
H 4.01 0.40 -0.01
H 3.23 -0.08 1.51
H 1.58 -2.45 0.03
H -0.50 -0.48 -0.83
H -2.36 -2.12 -2.13
H -1.25 -1.19 -3.11
H -1.42 -2.94 -3.41
H -1.94 -1.08 0.86
H -1.94 -2.73 0.25
H -1.00 -2.26 2.76
H -0.13 -3.38 1.70
H 1.59 -1.83 2.35
H -0.16 2.68 3.73
H 0.66 3.09 2.21
H -1.67 3.78 2.28
H -1.52 1.39 0.61
H -2.64 2.77 0.43

Rotational constants (GHz): 0.279, 0.232, 0.170

**CC(=O)[C@@H]1[C@H](C#CCNCOc2nnc(F)s2)CC[C@@H]1C(C)=O, C15H18FN3O3S**

41
CC(=O)[C@@H]1[C@H](C#CCNCOc2nnc(F)s2)CC[C@@H]1C(C)=O
C -1.00 1.45 -0.46
C -0.82 0.30 -1.40
O -0.34 0.43 -2.51
C -1.25 -1.07 -0.90
C -0.01 -1.95 -0.58
C 1.01 -1.28 0.22
C 1.84 -0.68 0.86
C 2.81 0.10 1.63
N 2.47 0.12 3.05
C 1.16 0.53 3.37
O 0.76 1.84 2.81
C 1.42 2.88 3.31
N 2.35 2.84 4.21
N 2.83 4.10 4.52
C 2.23 5.00 3.84
F 2.51 6.28 3.95
S 1.01 4.47 2.73
C 0.48 -2.42 -1.96
C -0.78 -2.50 -2.85
C -1.92 -1.90 -2.00
C -2.99 -1.13 -2.75
C -3.50 -1.74 -4.03
O -3.43 -0.09 -2.31
H -0.60 2.36 -0.91
H -0.49 1.25 0.48
H -2.06 1.57 -0.26
H -1.88 -0.95 -0.02
H -0.37 -2.82 -0.02
H 3.80 -0.34 1.53
H 2.85 1.10 1.20
H 3.15 0.66 3.57
H 0.43 -0.13 2.92
H 1.05 0.59 4.45
H 1.01 -3.36 -1.89
H 1.17 -1.67 -2.37
H -1.01 -3.53 -3.14
H -0.63 -1.92 -3.75
H -2.45 -2.72 -1.51
H -3.64 -2.81 -3.92
H -4.42 -1.26 -4.32
H -2.75 -1.58 -4.81

Rotational constants (GHz): 0.520, 0.096, 0.086

**CC(=O)[C@H]1[C@@H](C(C)=O)CC[C@@H]1C#CCNCOc1nnc(F)s1, C15H18FN3O3S**

41
CC(=O)[C@H]1[C@@H](C(C)=O)CC[C@@H]1C#CCNCOc1nnc(F)s1
C -0.45 1.66 -3.87
C -1.02 1.94 -2.49
O -1.61 2.97 -2.26
C -0.80 0.89 -1.41
C 0.62 0.96 -0.80
C 1.76 0.89 -1.79
C 2.13 -0.47 -2.30
O 2.36 1.89 -2.14
C 0.55 2.23 0.04
C -0.85 2.20 0.67
C -1.68 1.19 -0.18
C -1.96 -0.05 0.54
C -2.18 -1.09 1.12
C -2.47 -2.39 1.74
N -1.30 -3.21 2.03
C -0.66 -2.99 3.26
O -0.12 -1.62 3.48
C 0.91 -1.30 2.72
N 1.42 -2.03 1.77
N 2.51 -1.41 1.17
C 2.73 -0.27 1.70
F 3.70 0.52 1.29
S 1.69 0.23 2.98
H 0.56 2.07 -3.92
H -1.07 2.17 -4.61
H -0.40 0.60 -4.08
H -1.01 -0.09 -1.83
H 0.70 0.08 -0.15
H 2.84 -0.39 -3.11
H 1.23 -1.01 -2.63
H 2.56 -1.05 -1.48
H 1.35 2.28 0.78
H 0.67 3.09 -0.61
H -0.81 1.86 1.71
H -1.32 3.18 0.65
H -2.62 1.64 -0.49
H -3.13 -2.95 1.08
H -3.02 -2.24 2.67
H -0.64 -3.23 1.27
H 0.18 -3.67 3.36
H -1.35 -3.08 4.09

Rotational constants (GHz): 0.340, 0.199, 0.156